**Computed vibrations (gas phase, harmonic)**

O=C(O)c1cc([C@H](Oc2nc(Br)c[nH]2)OC(F)(F)F)sn1, C9H5BrF3N3O4S:

Frequencies (harmonic, cm-1): 23, 25, 28, 37, 49, 54, 80, 101, 135, 164, 182, 212, 222, 252, 273, 304, 319, 348, 370, 402, 449, 489, 495, 507, 527, 588, 603, 633, 633, 643, 654, 664, 686, 714, 724, 741, 792, 813, 828, 870, 896, 931, 962, 966, 1029, 1057, 1098, 1109, 1142, 1182, 1199, 1222, 1230, 1264, 1274, 1321, 1352, 1367, 1387, 1418, 1446, 1475, 1531, 1566, 1568, 1612, 1838, 3097, 3262, 3302, 3675, 3702
Zero-point energy: 407 kJ/mol
Entropy at 298.15 K (vibrations below 60 cm^-1 counted as 60): 601.6 J/(mol K)
Rotational constants (GHz): 0.248, 0.144, 0.100

S/C=N\CCCl, C3H6ClNS:

Frequencies (harmonic, cm-1): 45, 98, 107, 261, 279, 344, 470, 557, 748, 776, 788, 870, 971, 1009, 1046, 1112, 1186, 1276, 1317, 1347, 1393, 1481, 1501, 1664, 2722, 3008, 3055, 3103, 3157, 3168
Zero-point energy: 232 kJ/mol
Entropy at 298.15 K (vibrations below 60 cm^-1 counted as 60): 365.8 J/(mol K)
Rotational constants (GHz): 6.627, 0.821, 0.737

C#Cc1ccnc(Cc2ccccc2)n1, C13H10N2:

Frequencies (harmonic, cm-1): 17, 20, 52, 129, 130, 165, 241, 265, 343, 385, 410, 439, 474, 483, 544, 557, 611, 628, 662, 664, 694, 711, 739, 774, 801, 847, 859, 871, 919, 939, 970, 988, 1004, 1006, 1009, 1019, 1050, 1091, 1115, 1164, 1174, 1199, 1214, 1226, 1264, 1298, 1330, 1345, 1364, 1418, 1469, 1483, 1489, 1532, 1592, 1615, 1634, 1652, 2175, 3077, 3137, 3176, 3178, 3180, 3188, 3196, 3207, 3225, 3461
Zero-point energy: 510 kJ/mol
Entropy at 298.15 K (vibrations below 60 cm^-1 counted as 60): 461.8 J/(mol K)
Rotational constants (GHz): 1.166, 0.361, 0.311

FC(F)CCBr, C3H5BrF2:

Frequencies (harmonic, cm-1): 59, 104, 209, 289, 454, 488, 572, 603, 793, 942, 1007, 1080, 1118, 1150, 1190, 1248, 1304, 1358, 1410, 1450, 1475, 1491, 3056, 3111, 3118, 3127, 3183
Zero-point energy: 212 kJ/mol
Entropy at 298.15 K (vibrations below 60 cm^-1 counted as 60): 352.8 J/(mol K)
Rotational constants (GHz): 5.233, 0.928, 0.922

COC(=O)C/N=C\CF, C5H8FNO2:

Frequencies (harmonic, cm-1): 36, 92, 94, 146, 163, 195, 251, 285, 357, 441, 480, 580, 611, 738, 831, 929, 981, 1013, 1035, 1066, 1072, 1124, 1186, 1218, 1241, 1254, 1268, 1367, 1389, 1423, 1481, 1484, 1498, 1504, 1508, 1726, 1797, 3016, 3068, 3080, 3120, 3133, 3139, 3152, 3185
Zero-point energy: 351 kJ/mol
Entropy at 298.15 K (vibrations below 60 cm^-1 counted as 60): 406.8 J/(mol K)
Rotational constants (GHz): 3.770, 0.793, 0.711

C[Si](C)(C)[C@H](CC(=O)Nc1c[nH]cn1)O[C@@H]1CS[C@H]1N, C12H22N4O2SSi:

Frequencies (harmonic, cm-1): 17, 22, 30, 36, 51, 56, 82, 101, 102, 127, 130, 136, 152, 164, 166, 180, 188, 209, 222, 240, 251, 298, 317, 348, 359, 365, 374, 410, 428, 515, 518, 520, 536, 606, 627, 654, 672, 679, 691, 702, 705, 710, 736, 753, 759, 764, 792, 825, 830, 834, 861, 865, 868, 889, 899, 947, 976, 985, 998, 1029, 1040, 1063, 1086, 1091, 1130, 1148, 1152, 1165, 1189, 1220, 1229, 1238, 1250, 1265, 1286, 1289, 1296, 1298, 1312, 1334, 1357, 1385, 1403, 1443, 1457, 1460, 1461, 1464, 1468, 1473, 1478, 1480, 1490, 1511, 1582, 1629, 1667, 1731, 3012, 3025, 3027, 3028, 3039, 3053, 3077, 3092, 3096, 3106, 3107, 3108, 3109, 3117, 3120, 3155, 3270, 3323, 3515, 3608, 3647, 3683
Zero-point energy: 901 kJ/mol
Entropy at 298.15 K (vibrations below 60 cm^-1 counted as 60): 680.3 J/(mol K)
Rotational constants (GHz): 0.374, 0.183, 0.137